Reaction energies (calculated, gas phase, 298.15 K, from a machine-learned potential, ±2 kJ/mol):

reaction                                                                           type                                             reaction enthalpy (kJ/mol)  ΔG (kJ/mol)  log10 K
OCC(Cl)CCl = OCC=CCl + hydrogen chloride, Cl                                       loss of hydrogen chloride                        74.2                        27.7         -4.8
CC(=O)OC(F)Cl + chlorine, ClCl = O=C(CCl)OC(F)Cl + hydrogen chloride, Cl           chlorination of a saturated carbon               -91.5                       -88.4        15.5
CSC(O)C(C)O = CSC(O)C(C)=O + hydrogen, [H][H]                                      loss of hydrogen from the alcohol                61.2                        22.2         -3.9
C#CCC(O)=CN(C)C + hydrogen chloride, Cl = C#CCC(O)(Cl)CN(C)C                       addition of hydrogen chloride to the C=C bond    -54.6                       -6.9         1.2
c1ccc2onnc2c1 + nitric acid, O[N+](=O)[O-] = O=[N+]([O-])c1cccc2onnc12 + water, O  nitration of the aromatic ring with nitric acid  -96.0                       -90.7        15.9
COC1COC(C)C1 + chlorine, ClCl = COC1COC(C)C1Cl + hydrogen chloride, Cl             chlorination of a saturated carbon               -124.9                      -121.5       21.3
NCOC(=O)COO = NCOC(=O)C=O + water, O                                               loss of water from the hydroperoxide             -212.9                      -261.8       45.9
CC(C)C(CO)CF = C=C(CF)C(C)C + water, O                                             loss of water                                    30.4                        -15.3        2.7
CC(=O)N=CO + hydrogen, [H][H] = CC(=O)NCO                                          hydrogenation of the C=N bond                    -84.7                       -52.0        9.1
NC(=O)CSCC(N)=O + chlorine, ClCl = NC(=O)CSC(Cl)C(N)=O + hydrogen chloride, Cl     chlorination of a saturated carbon               -107.3                      -104.4       18.3
CCCOC(=S)CC#N + chlorine, ClCl = CC(Cl)COC(=S)CC#N + hydrogen chloride, Cl         chlorination of a saturated carbon               -124.2                      -121.0       21.2